**Computed dissociation curves (gas phase, molecules kept rigid in the shapes that they have in contact, zero with the same shapes far apart, ±0.1 kcal/mol)**

C=C/C(C)=N/C and C=O, N···C

distance (Å),interaction energy (kcal/mol)
2.59,-2.5
2.79,-4.3
2.99,-4.8
3.19,-4.5
3.39,-4.0
3.69,-3.1
3.99,-2.4
4.49,-1.5
4.99,-1.0
5.99,-0.5
6.99,-0.3
8.99,-0.1

N#CC=N and c1ccccc1, C···C

distance (Å),interaction energy (kcal/mol)
3.07,-2.9
3.27,-4.8
3.47,-5.2
3.67,-4.9
3.87,-4.4
4.17,-3.5
4.47,-2.7
4.97,-1.7
5.47,-1.1
6.47,-0.5
7.47,-0.2
9.47,-0.1